**Conformers, computed (gas phase, atoms numbered as in the SMILES, hydrogens last, ±0.004 eV)**

CC(=O)CC1=C[C@H]1c1ccco1:

conformer	shape	relative energy (eV)
1	C1-C2-C4-C5 -78°; C2-C4-C5-C6 -112°; C6-C7-C8-C9 23°	0.000
2	C1-C2-C4-C5 -71°; C2-C4-C5-C6 -4°; C6-C7-C8-C9 -150°	0.019
3	C1-C2-C4-C5 73°; C2-C4-C5-C6 144°; C6-C7-C8-C9 -148°	0.019
4	C1-C2-C4-C5 168°; C2-C4-C5-C6 126°; C6-C7-C8-C9 -150°	0.026
5	C1-C2-C4-C5 68°; C2-C4-C5-C6 -117°; C6-C7-C8-C9 133°	0.076

CC(=O)C[C@H]1C=C1c1ccc(F)cc1:

conformer	shape	relative energy (eV)
1	C1-C2-C4-C5 -177°; C2-C4-C5-C6 -151°; C6-C7-C8-C9 -176°	0.000
2	C1-C2-C4-C5 177°; C2-C4-C5-C6 -150°; C6-C7-C8-C9 4°	0.001
3	C1-C2-C4-C5 -88°; C2-C4-C5-C6 -157°; C6-C7-C8-C9 169°	0.058
4	C1-C2-C4-C5 -95°; C2-C4-C5-C6 -159°; C6-C7-C8-C9 171°	0.059
5	C1-C2-C4-C5 -176°; C2-C4-C5-C6 86°; C6-C7-C8-C9 3°	0.078

CC(=O)C[C@H]1C=C1c1ccc([N+](=O)[O-])cc1:

conformer	shape	relative energy (eV)
1	C1-C2-C4-C5 -175°; C2-C4-C5-C6 -151°; C6-C7-C8-C9 -177°; C10-C11-N12-O13 -2°	0.000
2	C1-C2-C4-C5 -171°; C2-C4-C5-C6 -151°; C6-C7-C8-C9 -177°; C10-C11-N12-O13 -1°	0.000
3	C1-C2-C4-C5 179°; C2-C4-C5-C6 -149°; C6-C7-C8-C9 -175°; C10-C11-N12-O13 0°	0.001
4	C1-C2-C4-C5 -97°; C2-C4-C5-C6 -157°; C6-C7-C8-C9 171°; C10-C11-N12-O13 2°	0.066

CC(=O)NC1=CC1:

conformer	shape	relative energy (eV)
1	C1-C2-N4-C5 -1°; C2-N4-C5-C6 0°	0.000
2	C1-C2-N4-C5 -1°; C2-N4-C5-C6 -180°	0.044
3	C1-C2-N4-C5 178°; C2-N4-C5-C6 0°	0.066
4	C1-C2-N4-C5 178°; C2-N4-C5-C6 180°	0.132

14
CC(=O)NC1=CC1 conformer 1, 0.000 eV
C -0.476 1.666 -0.904
C -0.965 1.330 0.474
O -1.689 2.041 1.134
N -0.529 0.118 0.984
C 0.268 -0.781 0.341
C 0.958 -1.173 -0.684
C 0.918 -2.106 0.514
H -0.806 0.910 -1.616
H 0.613 1.678 -0.924
H -0.868 2.638 -1.181
H -0.853 -0.102 1.911
H 1.331 -1.024 -1.677
H 1.790 -2.189 1.156
H 0.308 -3.005 0.471

14
CC(=O)NC1=CC1 conformer 2, 0.044 eV
C -1.071 -1.426 0.348
C 0.370 -1.429 0.778
O 0.890 -2.356 1.360
N 1.120 -0.304 0.486
C 0.709 0.823 -0.164
C 0.970 2.003 -0.634
C -0.440 1.484 -0.838
H -1.150 -1.314 -0.732
H -1.509 -2.368 0.657
H -1.607 -0.597 0.805
H 2.077 -0.353 0.800
H 1.645 2.816 -0.807
H -0.749 1.139 -1.823
H -1.253 1.883 -0.236

14
CC(=O)NC1=CC1 conformer 3, 0.066 eV
C -1.756 -1.880 -0.040
C -1.141 -0.545 0.294
O -1.717 0.317 0.914
N 0.140 -0.360 -0.191
C 0.828 0.808 -0.011
C 0.907 2.009 0.455
C 2.121 1.485 -0.300
H -2.428 -1.751 -0.887
H -2.344 -2.212 0.810
H -1.016 -2.636 -0.293
H 0.592 -1.103 -0.692
H 0.482 2.831 0.992
H 2.321 1.845 -1.306
H 3.010 1.193 0.253

14
CC(=O)NC1=CC1 conformer 4, 0.132 eV
C 2.480 0.188 -0.487
C 1.171 0.007 0.241
O 1.106 -0.254 1.419
N 0.052 0.139 -0.561
C -1.233 -0.017 -0.115
C -2.507 -0.017 -0.354
C -2.069 -0.306 1.073
H 2.917 -0.794 -0.662
H 3.155 0.748 0.154
H 2.372 0.700 -1.441
H 0.184 0.367 -1.531
H -3.335 0.101 -1.025
H -2.182 0.460 1.835
H -2.111 -1.322 1.453

CC(=O)NC1=C[C@H]1B(O)O:

conformer	shape	relative energy (eV)
1	C1-C2-N4-C5 1°; C2-N4-C5-C6 0°; C6-C7-B8-O9 22°; C7-B8-O9-H17 -2°; C7-B8-O10-H18 179°	0.000
2	C1-C2-N4-C5 1°; C2-N4-C5-C6 -176°; C6-C7-B8-O9 -158°; C7-B8-O9-H17 179°; C7-B8-O10-H18 -4°	0.017
3	C1-C2-N4-C5 0°; C2-N4-C5-C6 -1°; C6-C7-B8-O9 31°; C7-B8-O9-H17 -180°; C7-B8-O10-H18 0°	0.055

18
CC(=O)NC1=C[C@H]1B(O)O conformer 1, 0.000 eV
C 0.125 -2.575 1.078
C -0.540 -2.363 -0.251
O -0.882 -3.253 -0.995
N -0.761 -1.039 -0.607
C -0.413 0.053 0.125
C 0.104 0.625 1.163
C -0.556 1.550 0.113
B 0.357 2.406 -0.821
O 1.657 2.063 -1.065
O -0.149 3.521 -1.413
H 1.089 -2.068 1.106
H 0.256 -3.640 1.230
H -0.488 -2.154 1.874
H -1.207 -0.899 -1.499
H 0.535 0.591 2.143
H -1.548 1.937 0.345
H 1.912 1.279 -0.572
H 0.508 3.965 -1.954

18
CC(=O)NC1=C[C@H]1B(O)O conformer 2, 0.017 eV
C -0.557 -1.930 0.111
C 0.902 -2.032 -0.231
O 1.447 -3.067 -0.543
N 1.649 -0.861 -0.201
C 1.221 0.390 0.124
C 1.449 1.657 0.244
C 0.097 1.142 0.783
B -1.205 1.435 -0.025
O -2.408 1.409 0.610
O -1.172 1.697 -1.365
H -0.707 -1.464 1.082
H -0.966 -2.934 0.109
H -1.075 -1.324 -0.632
H 2.610 -0.981 -0.482
H 2.111 2.499 0.231
H 0.004 1.020 1.863
H -3.132 1.615 0.015
H -0.269 1.729 -1.692

18
CC(=O)NC1=C[C@H]1B(O)O conformer 3, 0.055 eV
C 0.068 2.503 1.310
C 1.352 1.879 0.849
O 2.419 2.450 0.815
N 1.262 0.555 0.447
C 0.128 -0.197 0.433
C -1.131 -0.381 0.640
C -0.352 -1.556 0.011
B -0.534 -1.886 -1.503
O -0.812 -0.874 -2.369
O -0.426 -3.153 -2.010
H -0.679 2.457 0.519
H 0.266 3.533 1.583
H -0.327 1.956 2.166
H 2.119 0.143 0.118
H -2.107 -0.046 0.922
H -0.104 -2.383 0.681
H -0.908 -1.191 -3.269
H -0.234 -3.810 -1.341

CC(=O)NC1=C[C@H]1C#N:

conformer	shape	relative energy (eV)
1	C1-C2-N4-C5 1°; C2-N4-C5-C6 0°	0.000
2	C1-C2-N4-C5 -1°; C2-N4-C5-C6 -176°	0.015
3	C1-C2-N4-C5 -176°; C2-N4-C5-C6 1°	0.017
4	C1-C2-N4-C5 179°; C2-N4-C5-C6 0°	0.020
5	C1-C2-N4-C5 178°; C2-N4-C5-C6 176°	0.091

15
CC(=O)NC1=C[C@H]1C#N conformer 1, 0.000 eV
C 0.566 -1.670 -1.364
C -0.433 -1.859 -0.260
O -1.075 -2.865 -0.076
N -0.598 -0.770 0.593
C 0.045 0.419 0.490
C 0.877 1.246 -0.059
C 0.115 1.753 1.149
C -0.986 2.689 0.972
N -1.864 3.428 0.829
H 0.628 -2.591 -1.931
H 0.256 -0.852 -2.013
H 1.542 -1.415 -0.953
H -1.283 -0.889 1.322
H 1.596 1.521 -0.803
H 0.616 1.858 2.106

15
CC(=O)NC1=C[C@H]1C#N conformer 2, 0.015 eV
C -0.284 0.618 1.709
C 1.153 0.630 1.275
O 2.075 0.913 2.004
N 1.428 0.288 -0.047
C 0.547 -0.082 -1.011
C 0.282 -0.493 -2.210
C -0.905 -0.239 -1.307
C -1.632 -1.356 -0.721
N -2.202 -2.236 -0.232
H -0.318 0.953 2.739
H -0.886 1.276 1.086
H -0.700 -0.386 1.636
H 2.410 0.281 -0.274
H 0.562 -0.806 -3.195
H -1.528 0.638 -1.456

15
CC(=O)NC1=C[C@H]1C#N conformer 3, 0.017 eV
C -0.136 1.538 -2.347
C -0.481 0.366 -1.470
O -1.047 -0.631 -1.847
N -0.071 0.502 -0.149
C -0.233 -0.505 0.752
C -0.614 -1.691 1.085
C 0.032 -0.852 2.176
C 1.398 -1.125 2.596
N 2.490 -1.328 2.923
H -0.366 2.483 -1.857
H -0.693 1.457 -3.273
H 0.931 1.520 -2.569
H 0.411 1.332 0.147
H -1.047 -2.646 0.868
H -0.576 -0.421 2.965

15
CC(=O)NC1=C[C@H]1C#N conformer 4, 0.020 eV
C 0.233 2.005 -1.962
C -0.239 1.411 -0.663
O -1.032 1.939 0.076
N 0.342 0.190 -0.341
C 0.024 -0.465 0.808
C -0.622 -0.577 1.919
C 0.300 -1.728 1.549
C -0.258 -2.977 1.053
N -0.696 -3.969 0.648
H 0.555 1.249 -2.674
H -0.574 2.593 -2.387
H 1.072 2.670 -1.758
H 0.972 -0.253 -0.985
H -1.320 -0.225 2.650
H 1.244 -1.861 2.067